Geometry (computed, gas phase, Å, at the energy minimum)

Nc1ccc(CN(C=O)C[C@@H]2CO2)cc1, C11H14N2O2

29
Nc1ccc(CN(C=O)C[C@@H]2CO2)cc1 C11H14N2O2
C -0.9097 -0.4814 1.8194
H -1.3610 0.0858 2.6319
H -0.9712 -1.8104 -0.6056
H 0.6550 -3.1684 3.4582
H -2.1573 -0.7176 -1.3161
H 2.8145 3.5726 -2.2465
C 1.9050 1.7799 -1.9633
H 1.2917 -1.4314 -1.0501
H -1.5725 -2.4482 2.5482
C 0.6150 2.2900 -1.7860
C -0.4122 1.4645 -1.3576
O -3.5850 0.2922 1.9484
H 0.4206 3.3337 -1.9967
H 3.1281 0.0212 -1.8295
C -0.6853 -1.9005 2.2512
C -3.0920 -0.0037 0.8765
C 1.0967 -0.3890 -1.2677
H -3.6612 0.0275 -0.0647
H 1.4118 -1.6094 2.8467
C 0.6073 -2.3309 2.7755
C -0.1895 0.1123 -1.0976
H -1.4038 1.8794 -1.2218
H 0.0458 -0.0309 1.5446
C -1.3122 -0.7751 -0.6285
O 0.2197 -2.6635 1.4390
C 2.1345 0.4302 -1.6980
N 2.9245 2.5950 -2.4576
N -1.8105 -0.3993 0.6871
H 3.8533 2.2753 -2.2397

Rotational constants (GHz): 0.933, 0.362, 0.288

C#C[C@@H]1CCCC[C@@H]1C(N)=O, C9H13NO

24
C#C[C@@H]1CCCC[C@@H]1C(N)=O C9H13NO
C -0.2675 -2.7942 0.5179
H 1.5898 -0.2432 0.1850
H 0.0208 0.1622 -3.2173
C -0.6907 -1.6880 0.2891
C 1.1110 0.7280 0.0239
H 1.6079 -0.0673 2.3006
C -0.3442 0.5679 2.1679
H -0.7511 1.6931 0.4591
H 0.0810 -3.7756 0.7241
C 0.1139 -0.0553 -2.1528
N 0.8152 0.2693 2.8123
H 0.5715 -1.0440 -2.0666
H -1.7640 0.8749 -1.6604
H 0.6001 1.9781 -1.6465
H 1.7357 1.4897 0.4930
O -1.3946 0.7261 2.7614
H 2.0056 0.9649 -1.9254
H -1.8901 -0.8534 -1.9690
C -1.2669 -0.0868 -1.5089
H -2.1734 -0.2402 0.4484
C -0.2764 0.7280 0.6570
C -1.1826 -0.3368 0.0028
C 1.0107 0.9780 -1.4790
H 0.7383 0.0247 3.7835

Rotational constants (GHz): 1.569, 0.921, 0.785

C#C[C@@H]1CCCC[C@H]1C(N)=O, C9H13NO

24
C#C[C@@H]1CCCC[C@H]1C(N)=O C9H13NO
H -2.0441 -1.6490 0.0500
C -0.3777 -0.3389 -1.7419
C -0.0368 0.1760 0.7123
C -1.0210 -2.0329 -0.0070
H 0.6203 4.0375 -1.5238
O 2.0117 0.3796 1.9335
H 0.0379 -0.1861 -2.7380
H 0.8578 -1.7375 1.0146
C 0.9066 0.8325 1.7046
H -0.3505 2.4296 1.9345
H -0.5476 -1.4503 2.0231
H 0.5046 -2.2831 -1.4976
H 1.0912 2.4762 2.8626
H -1.0264 0.6382 0.7799
C 0.5668 1.8241 -1.0334
C -0.4840 -1.8227 -1.4169
H -1.1260 -2.3151 -2.1481
H -1.3728 0.1142 -1.7375
H 1.5080 -0.0155 -0.7491
C 0.5822 3.0030 -1.2886
H -1.0686 -3.0966 0.2282
C 0.4951 0.3970 -0.7181
C -0.1495 -1.3168 1.0160
N 0.4227 1.9365 2.3406

Rotational constants (GHz): 1.442, 0.996, 0.675